Acidities (computed, gas phase, 298.15 K, from a machine-learned potential, ±0.5 kcal/mol):

COCC=CC(C=O)[N+](=O)[O-]

ion formed	atom	deprotonation enthalpy (kcal/mol)
COCC=C[C-](C=O)[N+](=O)[O-]	C	317.6

CS(=O)CC(=O)N=[N+]=[N-]

ion formed	atom	deprotonation enthalpy (kcal/mol)
CS(=O)[CH-]C(=O)N=[N+]=[N-]	C	337.6

CC(=O)n1cnc(NN)n1

ion formed	atom	deprotonation enthalpy (kcal/mol)
[CH2-]C(=O)n1cnc(NN)n1	C	351.7
CC(=O)n1cnc([N-]N)n1	N	352.7
CC(=O)n1cnc(N[NH-])n1	N	372.8